**Reaction enthalpies from bond strengths (calculated, isolated molecules, 298.15 K, bond dissociation enthalpies in kcal/mol, machine-learned potential, ±0.5 kcal/mol)**

CN(C)C(=O)CCC=O + water, O -> O=CCCO + N,N-dimethylformamide, CN(C)C=O; broken C-C in CN(C)C(=O)CCC=O 86.3, O-H in water, O 118.6; formed C-O in O=CCCO 95.7, C-H in N,N-dimethylformamide, CN(C)C=O 94.3; ΔH 204.9 - 190.0 = 14.9 kcal/mol